**Calculated heats of reaction (isolated molecules, 298.15 K, from a machine-learned potential, ±0.03 eV)**

reaction: ΔH (eV) | ΔG (eV)
- CN(CS(C)(=O)=O)C(=O)CC1CC1 + chlorine (ClCl) → CN(CS(C)(=O)=O)C(=O)CC1CC1Cl + hydrogen chloride (Cl): -1.198 | -1.183
- CN(CS(C)(=O)=O)C(=O)CC1CC1 + methane (C) → ethylcyclopropane (CCC1CC1) + CN(C=O)CS(C)(=O)=O: 0.299 | 0.190